Reaction thermochemistry (calculated, gas phase, 298.15 K, ±3 kJ/mol):

reaction	ΔH (kJ/mol)
OCc1c[nH]c2ccccc12 + ClCl → OC(Cl)c1c[nH]c2ccccc12 + Cl	-137
[SiH3]c1c[nH]c2ccccc12 + ClCl → [SiH3]c1c(Cl)[nH]c2ccccc12 + Cl	-116
c1ccc(-c2c[nH]c3ccccc23)cc1 + O[N+](=O)[O-] → O=[N+]([O-])c1cccc2c(-c3ccccc3)c[nH]c12 + O	-143